# Electron affinities of radicals, calculated (isolated molecules, 298.15 K, from a machine-learned potential, ±0.5 kcal/mol)

radical	anion	electron affinity (kcal/mol)
NC(=O)[C]1NC1c1ccco1	NC(=O)[C-]1NC1c1ccco1	36.5
NC(=O)C1[N]C1c1ccco1	NC(=O)C1[N-]C1c1ccco1	46.5
[NH]C(=O)C1NC1c1ccco1	[NH-]C(=O)C1NC1c1ccco1	76.9